**Bonds broken and formed, computed (isolated molecules, 298.15 K, bond dissociation enthalpies in kJ/mol, machine-learned potential, ±3 kJ/mol)**

CS(=O)(=O)c1cccc2cc[nH]c12 + hydrogen peroxide (OO) -> CS(=O)(=O)c1cccc2cc(O)[nH]c12 + water (O): ΔH -279.1 kJ/mol
  broken: C-H in CS(=O)(=O)c1cccc2cc[nH]c12 499.9, O-O in hydrogen peroxide (OO) 209.5
  formed: C-O in CS(=O)(=O)c1cccc2cc(O)[nH]c12 492.1, H-O in water (O) 496.4